**Calculated electron affinities of radicals (gas phase, 298.15 K, machine-learned potential, ±1.8 kJ/mol)**

radical	anion	electron affinity (kJ/mol)
COCC=NC[NH]	COCC=NC[NH-]	113
COCC=NC[O]	COCC=NC[O-]	232